Calculated positions (Å) and forces (eV/Å, ±0.009), one bond to hydrogen stretched or pressed. Atoms in the order of the SMILES, hydrogens last

molecule,bond,relaxed length (Å),length (Å),"force on H, away from its neighbour (eV/Å)",energy above the relaxed shape (eV)
NC[C@H]1CCC=C1CO,C5–H18,1.094,1.007,3.573,0.142
COC[C@@H]1C=C[C@@H](Oc2ccccc2)C=C1,C16–H32,1.082,0.952,6.711,0.385
C[S@](=O)C[C@@H](Br)CF,C7–H15,1.086,1.000,3.783,0.152

## NC[C@H]1CCC=C1CO

{"atoms": ["N", "C", "C", "C", "C", "C", "C", "C", "O", "H", "H", "H", "H", "H", "H", "H", "H", "H", "H", "H", "H", "H"],
 "positions": [[0.016, 1.8, -1.73], [-0.107, 0.341, -1.622], [-0.583, -0.071, -0.234], [-1.058, -1.532, -0.186], [-0.763, -2.012, 1.243], [0.349, -1.092, 1.666], [0.467, -0.033, 0.861], [1.466, 1.075, 0.998], [0.875, 2.359, 0.95], [-0.906, 2.214, -1.788], [0.496, 2.054, -2.583], [-0.793, -0.075, -2.367], [0.875, -0.098, -1.81], [-1.403, 0.601, 0.047], [-0.453, -2.113, -0.888], [-2.102, -1.645, -0.476], [-0.488, -3.065, 1.28], [-1.563, -1.896, 1.843], [0.953, -1.256, 2.549], [2.225, 0.982, 0.21], [1.979, 0.986, 1.954], [0.586, 2.465, 0.03]],
 "forces": [[0.001, 0.021, 0.004], [0.009, -0.031, 0.006], [0.025, -0.019, -0.014], [0.049, -0.001, -0.041], [2.631, -0.436, -2.0], [0.084, 0.021, -0.024], [0.009, 0.012, 0.005], [-0.012, -0.015, -0.035], [-0.006, 0.018, 0.015], [-0.01, 0.003, 0.002], [0.007, -0.001, -0.005], [0.002, 0.003, -0.004], [-0.01, 0.004, 0.003], [-0.012, 0.015, 0.004], [-0.006, 0.004, -0.012], [-0.002, -0.004, 0.007], [0.076, -0.03, -0.048], [-2.842, 0.43, 2.122], [-0.002, 0.005, -0.007], [-0.005, 0.003, 0.006], [0.012, 0.002, 0.019], [0.003, -0.005, -0.003]]}

## COC[C@@H]1C=C[C@@H](Oc2ccccc2)C=C1

{"atoms": ["C", "O", "C", "C", "C", "C", "C", "O", "C", "C", "C", "C", "C", "C", "C", "C", "H", "H", "H", "H", "H", "H", "H", "H", "H", "H", "H", "H", "H", "H", "H", "H"],
 "positions": [[1.324, -2.001, 5.151], [0.318, -1.695, 4.215], [0.784, -1.815, 2.892], [-0.352, -1.45, 1.943], [0.04, -1.747, 0.53], [0.134, -0.823, -0.426], [-0.153, 0.629, -0.191], [-1.148, 1.103, -1.111], [-0.77, 1.398, -2.386], [0.521, 1.266, -2.892], [0.776, 1.619, -4.218], [-0.235, 2.093, -5.039], [-1.525, 2.215, -4.524], [-1.793, 1.871, -3.21], [-0.687, 0.899, 1.178], [-0.774, -0.028, 2.131], [2.18, -1.327, 5.047], [1.674, -3.032, 5.031], [0.894, -1.883, 6.141], [1.638, -1.146, 2.724], [1.118, -2.844, 2.701], [-1.19, -2.101, 2.216], [0.255, -2.782, 0.289], [0.406, -1.111, -1.433], [0.752, 1.227, -0.34], [1.329, 0.89, -2.284], [1.781, 1.516, -4.601], [-0.027, 2.362, -6.064], [-2.327, 2.582, -5.151], [-2.787, 1.962, -2.795], [-1.007, 1.916, 1.365], [-1.104, 0.207, 2.992]],
 "forces": [[0.012, -0.012, -0.02], [-0.012, 0.014, 0.028], [0.022, -0.006, -0.012], [0.041, -0.045, -0.128], [-0.003, -0.003, 0.017], [0.006, 0.015, 0.01], [-0.008, 0.004, 0.019], [-0.006, 0.007, -0.032], [0.013, -0.015, 0.031], [-0.035, 0.013, -0.015], [0.013, -0.003, 0.01], [0.012, -0.006, 0.011], [-0.034, 0.014, -0.021], [-0.03, 0.009, -0.005], [0.049, -0.051, -0.118], [2.273, -1.57, -5.858], [-0.01, -0.002, -0.002], [-0.006, 0.018, -0.002], [-0.003, 0.001, 0.011], [0.004, 0.0, -0.005], [-0.007, 0.002, -0.003], [-0.01, -0.002, 0.005], [0.001, -0.012, -0.004], [0.0, -0.003, -0.001], [0.009, 0.003, -0.003], [0.014, -0.002, 0.008], [-0.007, -0.001, -0.005], [0.0, 0.002, -0.006], [0.023, -0.011, 0.018], [0.023, -0.002, -0.01], [-0.001, -0.007, 0.013], [-2.341, 1.653, 6.068]]}

## C[S@](=O)C[C@@H](Br)CF

{"atoms": ["C", "S", "O", "C", "C", "Br", "C", "F", "H", "H", "H", "H", "H", "H", "H", "H"],
 "positions": [[1.475, -1.513, 1.713], [-0.198, -1.354, 1.081], [-0.361, -2.374, 0.018], [0.102, 0.206, 0.205], [-1.046, 0.498, -0.732], [-2.671, 0.898, 0.267], [-0.783, 1.7, -1.614], [0.349, 1.451, -2.375], [1.517, -2.45, 2.26], [2.169, -1.534, 0.874], [1.688, -0.681, 2.383], [0.243, 1.004, 0.935], [1.008, 0.069, -0.388], [-1.275, -0.382, -1.328], [-1.551, 1.861, -2.234], [-0.599, 2.591, -1.013]],
 "forces": [[0.019, 0.02, 0.001], [-0.001, 0.007, 0.004], [0.002, -0.006, -0.002], [-0.022, -0.018, 0.013], [0.057, 0.026, 0.052], [0.002, 0.005, -0.01], [2.725, -0.536, 2.335], [0.064, -0.017, -0.033], [-0.005, -0.007, 0.004], [-0.007, -0.005, 0.011], [0.001, -0.01, -0.013], [-0.003, -0.007, 0.0], [0.01, 0.003, -0.009], [0.0, -0.008, -0.016], [-2.886, 0.587, -2.374], [0.045, -0.034, 0.039]]}